# Conformers (calculated, gas phase, atoms numbered as in the SMILES, hydrogens last, ±0.1 kcal/mol)

## COc1oc(/C(=C\CO)P(C)C)nc1/N=C(/O)c1cn[nH]n1

conformer: shape | relative energy (kcal/mol)
1: C1-O2-C3-O4 -168°; O4-C5-C6-C7 172°; C6-C7-C8-O9 68°; C7-C8-O9-H29 -73°; C5-C6-P10-C11 -70°; hydrogen bond O9-H···N13 1.96 Å; hydrogen bond O9-H···N22 2.24 Å | 0.00
2: C1-O2-C3-O4 -170°; O4-C5-C6-C7 172°; C6-C7-C8-O9 66°; C7-C8-O9-H29 -72°; C5-C6-P10-C11 -48°; hydrogen bond O9-H···N13 1.93 Å; hydrogen bond O9-H···N22 2.27 Å | 0.09
3: C1-O2-C3-O4 -174°; O4-C5-C6-C7 -161°; C6-C7-C8-O9 159°; C7-C8-O9-H29 180°; C5-C6-P10-C11 43° | 2.77
4: C1-O2-C3-O4 -165°; O4-C5-C6-C7 -168°; C6-C7-C8-O9 129°; C7-C8-O9-H29 -86°; C5-C6-P10-C11 -176° | 3.45
5: C1-O2-C3-O4 83°; O4-C5-C6-C7 28°; C6-C7-C8-O9 -89°; C7-C8-O9-H29 70°; C5-C6-P10-C11 -64° | 3.59

## COc1oc(S)c(N)c1Cl

1: C1-O2-C3-O4 -2°; O4-C5-S6-H14 -90°; C5-C7-N8-H15 153° | 0.00
2: C1-O2-C3-O4 3°; O4-C5-S6-H14 85°; C5-C7-N8-H15 152° | 0.25
3: C1-O2-C3-O4 -180°; O4-C5-S6-H14 89°; C5-C7-N8-H15 -151° | 1.35
4: C1-O2-C3-O4 174°; O4-C5-S6-H14 84°; C5-C7-N8-H15 150° | 1.57

## COc1occ([N+](=O)[O-])c1CCC[C@H]1CCCSCC1

1: C1-O2-C3-O4 -74°; C5-C6-N7-O8 175°; C6-C10-C11-C12 -71°; C10-C11-C12-C13 -56°; C11-C12-C13-C14 -55° | 0.00
2: C1-O2-C3-O4 -55°; C5-C6-N7-O8 -1°; C6-C10-C11-C12 -74°; C10-C11-C12-C13 -179°; C11-C12-C13-C14 -177° | 0.93
3: C1-O2-C3-O4 55°; C5-C6-N7-O8 1°; C6-C10-C11-C12 74°; C10-C11-C12-C13 -171°; C11-C12-C13-C14 71° | 1.19
4: C1-O2-C3-O4 30°; C5-C6-N7-O8 -168°; C6-C10-C11-C12 111°; C10-C11-C12-C13 -55°; C11-C12-C13-C14 -57° | 1.38
5: C1-O2-C3-O4 -53°; C5-C6-N7-O8 -1°; C6-C10-C11-C12 -77°; C10-C11-C12-C13 -176°; C11-C12-C13-C14 60° | 1.82

## COc1occc1CCc1ccc2coc(F)c2c1F

1: C1-O2-C3-O4 -59°; C6-C7-C8-C9 71°; C7-C8-C9-C10 59°; C8-C9-C10-C11 -94° | 0.00
2: C1-O2-C3-O4 58°; C6-C7-C8-C9 -75°; C7-C8-C9-C10 -62°; C8-C9-C10-C11 -72° | 0.09
3: C1-O2-C3-O4 -50°; C6-C7-C8-C9 99°; C7-C8-C9-C10 -56°; C8-C9-C10-C11 -75° | 1.19

## COc1ocnc1OCc1c(C(N)=O)nnn1Cc1ncncn1

1: C1-O2-C3-O4 -64°; N6-C7-O8-C9 -179°; C7-O8-C9-C10 -78°; O8-C9-C10-C11 146°; C10-C11-C12-N13 -171° | 0.00
2: C1-O2-C3-O4 171°; N6-C7-O8-C9 -74°; C7-O8-C9-C10 176°; O8-C9-C10-C11 106°; C10-C11-C12-N13 177° | 1.23
3: C1-O2-C3-O4 87°; N6-C7-O8-C9 2°; C7-O8-C9-C10 170°; O8-C9-C10-C11 128°; C10-C11-C12-N13 -177° | 1.66
4: C1-O2-C3-O4 76°; N6-C7-O8-C9 150°; C7-O8-C9-C10 -151°; O8-C9-C10-C11 -158°; C10-C11-C12-N13 178° | 2.12
5: C1-O2-C3-O4 22°; N6-C7-O8-C9 16°; C7-O8-C9-C10 -85°; O8-C9-C10-C11 140°; C10-C11-C12-N13 -172° | 3.00

## COc1onc2c(S)c(F)cc(C(C)=O)c12

1: C1-O2-C3-O4 0°; C6-C7-S8-H20 0°; C11-C12-C13-C14 10° | 0.00
2: C1-O2-C3-O4 0°; C6-C7-S8-H20 1°; C11-C12-C13-C14 -153° | 0.73
3: C1-O2-C3-O4 0°; C6-C7-S8-H20 179°; C11-C12-C13-C14 13° | 1.22
4: C1-O2-C3-O4 -1°; C6-C7-S8-H20 179°; C11-C12-C13-C14 -155° | 1.70